Reaction thermochemistry, calculated (isolated molecules, 298.15 K, ±0.8 kcal/mol)

| reaction | type | heat of reaction (kcal/mol) | Gibbs energy of reaction (kcal/mol) | log10 K |
| --- | --- | --- | --- | --- |
| Cc1nc2ccc(C(C)(C)C)cc2[nH]1 + C -> CC(C)C + Cc1ccc2nc(C)[nH]c2c1 | exchange of groups with methane | 3.2 | 0.2 | -0.2 |
| CC(C)(C)c1cc2cccc([N+](=O)[O-])c2[nH]1 + C -> CC(C)C + Cc1cc2cccc([N+](=O)[O-])c2[nH]1 | exchange of groups with methane | 4.6 | 2.2 | -1.6 |